Computed positions (Å), relaxed molecules. Atoms in no particular order

Positions:
H1 -0.632 -1.368 1.016
H2 2.601 -1.144 -0.920
H3 -1.143 1.326 0.468
O4 -1.590 1.088 1.284
H5 1.864 0.429 0.862
H6 0.617 -1.256 2.242
C7 -1.182 0.764 -2.389
C8 1.102 -0.224 0.453
C9 0.091 -0.688 1.470
C10 -0.655 0.454 2.140
C11 1.559 -1.133 -0.643
F12 -0.518 1.822 -2.891
H13 0.064 1.182 2.533
H14 -2.183 0.678 -2.782
H15 1.300 0.912 -1.430
H16 -1.237 -0.874 -1.163
H17 -1.237 0.079 2.979
C18 -0.622 -0.056 -1.509
H19 1.054 -2.085 -0.727
C20 0.748 0.091 -0.993

Bonds of each atom but hydrogen, with their lengths:
O4: H3 0.960, C10 1.417
C7: F12 1.346, H14 1.079, C18 1.327
C8: H5 1.084, C9 1.507, C11 1.495, C20 1.522
C9: H1 1.091, H6 1.093, C8 1.507, C10 1.520
C10: O4 1.417, C9 1.520, H13 1.096, H17 1.088
C11: H2 1.078, C8 1.495, H19 1.081, C20 1.509
F12: C7 1.346
C18: C7 1.327, H16 1.080, C20 1.471
C20: C8 1.522, C11 1.509, H15 1.082, C18 1.471

Double bond: C7=C18

C18=C7 Z: C20 and F12 on the same side

SMILES: OCC[C@H]1C[C@H]1/C=C\F

Atoms in the order of the SMILES: O4, C10, C9, C8, C11, C20, C18, C7, F12


Positions:
C1 -0.804 1.103 -0.031
H2 -1.120 1.266 1.001
H3 -1.870 0.763 -1.916
C4 2.292 -1.396 1.000
H5 1.613 -2.180 1.327
F6 -2.873 1.959 -0.684
S7 1.490 0.210 1.064
Br8 0.771 -0.381 -1.916
H9 3.137 -1.348 1.682
F10 -2.715 -0.205 -0.403
C11 -2.049 0.894 -0.852
C12 0.143 -0.081 -0.065
H13 -0.297 2.001 -0.384
H14 2.650 -1.599 -0.006
H15 -0.368 -1.008 0.183

Bonds of each atom but hydrogen, with their lengths:
C1: H2 1.092, C11 1.506, C12 1.517, H13 1.090
C4: H5 1.087, S7 1.796, H9 1.087, H14 1.087
F6: C11 1.357
S7: C4 1.796, C12 1.781
Br8: C12 1.978
F10: C11 1.361
C11: C1 1.506, H3 1.087, F6 1.357, F10 1.361
C12: C1 1.517, S7 1.781, Br8 1.978, H15 1.087

C12 [C@H]: H15, Br8, C1 anticlockwise seen from S7

SMILES: CS[C@H](Br)CC(F)F

Atoms in the order of the SMILES: C4, S7, C12, Br8, C1, C11, F10, F6